# Calculated conformers (gas phase, atoms numbered as in the SMILES, hydrogens last, ±0.4 kJ/mol)

## C#C[C@@]12N[C@@H](F)C[C@]1(C#N)CCC[C@H]2C(F)(F)F

{"conformer": "1", "shape": "C13-C14-C15-F16 169°", "energy_above_the_lowest_kj_per_mol": 0.00}
{"conformer": "2", "shape": "C13-C14-C15-F16 -71°; C2 on C3 axial; N4 on C3 equatorial; C7 on C8 axial; C9 on C8 equatorial; C15 on C14 equatorial", "energy_above_the_lowest_kj_per_mol": 4.52}
{"conformer": "3", "shape": "C13-C14-C15-F16 -73°; C2 on C3 axial; N4 on C3 equatorial; C7 on C8 axial; C9 on C8 equatorial; C15 on C14 equatorial", "energy_above_the_lowest_kj_per_mol": 6.05}
{"conformer": "4", "shape": "C13-C14-C15-F16 -41°; C2 on C3 equatorial; N4 on C3 axial; C7 on C8 equatorial; C9 on C8 axial; C15 on C14 axial", "energy_above_the_lowest_kj_per_mol": 7.53}

## C#C[C@@]12N[C@H](F)C[C@@]1(C#N)CCC[C@@H]2C(F)(F)F

{"conformer": "1", "shape": "C13-C14-C15-F16 55°", "energy_above_the_lowest_kj_per_mol": 0.00}
{"conformer": "2", "shape": "C13-C14-C15-F16 -70°", "energy_above_the_lowest_kj_per_mol": 15.80}

## C=CC/C=C/OCC(=C)N

{"conformer": "1", "shape": "C1-C2-C3-C4 118°; C2-C3-C4-C5 117°; C4-C5-O6-C7 1°; C5-O6-C7-C8 178°; O6-C7-C8-C9 133°", "energy_above_the_lowest_kj_per_mol": 0.00}
{"conformer": "2", "shape": "C1-C2-C3-C4 9°; C2-C3-C4-C5 -116°; C4-C5-O6-C7 0°; C5-O6-C7-C8 178°; O6-C7-C8-C9 133°", "energy_above_the_lowest_kj_per_mol": 0.53}
{"conformer": "3", "shape": "C1-C2-C3-C4 -117°; C2-C3-C4-C5 -114°; C4-C5-O6-C7 -3°; C5-O6-C7-C8 76°; O6-C7-C8-C9 -142°", "energy_above_the_lowest_kj_per_mol": 1.01}
{"conformer": "4", "shape": "C1-C2-C3-C4 -122°; C2-C3-C4-C5 117°; C4-C5-O6-C7 1°; C5-O6-C7-C8 178°; O6-C7-C8-C9 133°", "energy_above_the_lowest_kj_per_mol": 2.74}
{"conformer": "5", "shape": "C1-C2-C3-C4 119°; C2-C3-C4-C5 118°; C4-C5-O6-C7 -174°; C5-O6-C7-C8 -68°; O6-C7-C8-C9 133°", "energy_above_the_lowest_kj_per_mol": 4.58}